# Calculated bond lengths and angles of C=C/C=C(/C(=O)CCl)[N+](=O)[O-] (isolated molecules, atoms numbered as in the SMILES, hydrogens last)

bond: length (Å)
C1=C2: 1.340
C2-C3: 1.445
C3=C4: 1.343
C4-C5: 1.495
C5=O6: 1.210
C5-C7: 1.514
C7-Cl8: 1.780
C4-N9: 1.459
N9=O10: 1.226
N9-O11: 1.220

angle: value (degrees)
C1-C2-C3: 120.2
C2-C3-C4: 128.7
C3-C4-C5: 120.7
C3-C4-N9: 121.2
C5-C4-N9: 118.0
C4-C5-O6: 119.7
C4-C5-C7: 120.3
O6-C5-C7: 120.0
C5-C7-Cl8: 110.0
C4-N9-O10: 115.8
C4-N9-O11: 119.0
O10-N9-O11: 125.2